## Enthalpies of homolysis, calculated (isolated molecules, 298.15 K, from a machine-learned potential, ±0.5 kcal/mol)

### N#CC(=C=O)CCF

bond: radicals formed | enthalpy of homolysis (kcal/mol)
C-C: [CH2]C(=C=O)C#N + [CH2]F | 83.6
C-C: N#C[C]=C=O + [CH2]CF | 89.6
C-H: N#CC(=C=O)[CH]CF + hydrogen atom, [H] | 93.2
C-H: N#CC(=C=O)C[CH]F + hydrogen atom, [H] | 100.1
C-F: [CH2]CC(=C=O)C#N + fluorine atom, [F] | 113.2
C-C: [C]#N + O=C=[C]CCF | 120.2

### CC(=O)OC1OC1S(C)=O

C-S: CC(=O)OC1OC1[S]=O + methyl radical, [CH3] | 56.0
C-S: CC(=O)OC1[CH]O1 + C[S]=O | 56.5
C-O: acetyl radical, C[C]=O + CS(=O)C1OC1[O] | 89.7
C-C: methyl radical, [CH3] + CS(=O)C1OC1O[C]=O | 97.0
C-O: CC([O])=O + CS(=O)C1[CH]O1 | 97.1
C-H: [CH2]C(=O)OC1OC1S(C)=O + hydrogen atom, [H] | 98.6
C-H: CC(=O)OC1O[C]1S(C)=O + hydrogen atom, [H] | 101.5
C-H: [CH2]S(=O)C1OC1OC(C)=O + hydrogen atom, [H] | 103.1
C-H: CC(=O)O[C]1OC1S(C)=O + hydrogen atom, [H] | 105.0

### CNc1csc(F)n1

C-N: methyl radical, [CH3] + [NH]c1csc(F)n1 | 70.4
N-H: C[N]c1csc(F)n1 + hydrogen atom, [H] | 86.4
C-H: [CH2]Nc1csc(F)n1 + hydrogen atom, [H] | 92.1
C-N: C[NH] + Fc1n[c]cs1 | 105.6
C-H: CNc1[c]sc(F)n1 + hydrogen atom, [H] | 112.5
C-F: CNc1cs[c]n1 + fluorine atom, [F] | 123.5

### NCc1cc(C=O)cc(C(CCCO)n2cnnc2)n1

C-N: NCc1cc(C=O)cc([CH]CCCO)n1 + C1=NN=C[N]1 | 73.1
C-N: amino radical, [NH2] + [CH2]c1cc(C=O)cc(C(CCCO)n2cnnc2)n1 | 74.2
C-H: N[CH]c1cc(C=O)cc(C(CCCO)n2cnnc2)n1 + hydrogen atom, [H] | 74.8
C-C: NCc1cc(C=O)cc([CH]n2cnnc2)n1 + [CH2]CCO | 77.2
C-H: NCc1cc(C=O)cc([C](CCCO)n2cnnc2)n1 + hydrogen atom, [H] | 86.3
C-C: [CH2]CC(c1cc(C=O)cc(CN)n1)n1cnnc1 + [CH2]O | 88.2
C-H: NCc1cc([C]=O)cc(C(CCCO)n2cnnc2)n1 + hydrogen atom, [H] | 91.7
C-H: NCc1cc(C=O)cc(C(CC[CH]O)n2cnnc2)n1 + hydrogen atom, [H] | 93.0
C-C: [CH2]C(c1cc(C=O)cc(CN)n1)n1cnnc1 + [CH2]CO | 93.1
C-C: [CH2]N + O=Cc1c[c]nc(C(CCCO)n2cnnc2)c1 | 93.5
C-O: [CH2]CCC(c1cc(C=O)cc(CN)n1)n1cnnc1 + hydroxyl radical, [OH] | 94.1
C-C: NCc1cc(C=O)c[c]n1 + OCCC[CH]n1cnnc1 | 95.3
C-C: NCc1c[c]cc(C(CCCO)n2cnnc2)n1 + formyl radical, [CH]=O | 96.5
C-H: NCc1cc(C=O)cc(C([CH]CCO)n2cnnc2)n1 + hydrogen atom, [H] | 98.4
C-H: NCc1cc(C=O)cc(C(C[CH]CO)n2cnnc2)n1 + hydrogen atom, [H] | 99.1
N-H: [NH]Cc1cc(C=O)cc(C(CCCO)n2cnnc2)n1 + hydrogen atom, [H] | 99.9
O-H: NCc1cc(C=O)cc(C(CCC[O])n2cnnc2)n1 + hydrogen atom, [H] | 105.9
C-H: NCc1[c]c(C=O)cc(C(CCCO)n2cnnc2)n1 + hydrogen atom, [H] | 114.1
C-H: NCc1cc(C=O)[c]c(C(CCCO)n2cnnc2)n1 + hydrogen atom, [H] | 114.2
C-H: NCc1cc(C=O)cc(C(CCCO)n2[c]nnc2)n1 + hydrogen atom, [H] | 117.0

### O=CCCCCCC(=O)O

C-C: [CH2]C=O + [CH2]CCCC(=O)O | 82.2
C-C: formyl radical, [CH]=O + [CH2]CCCCC(=O)O | 83.3
C-C: [CH2]CCCC=O + [CH2]C(=O)O | 85.8
C-C: [CH2]CC=O + [CH2]CCC(=O)O | 88.6
C-H: O=[C]CCCCCC(=O)O + hydrogen atom, [H] | 88.7
C-C: [CH2]CCC=O + [CH2]CC(=O)O | 88.9
C-H: O=C[CH]CCCCC(=O)O + hydrogen atom, [H] | 90.8
C-C: [CH2]CCCCC=O + O=[C]O | 92.9
C-H: O=CCCCC[CH]C(=O)O + hydrogen atom, [H] | 94.3
C-H: O=CCC[CH]CCC(=O)O + hydrogen atom, [H] | 97.8
C-H: O=CC[CH]CCCC(=O)O + hydrogen atom, [H] | 97.9
C-H: O=CCCC[CH]CC(=O)O + hydrogen atom, [H] | 98.7
C-O: O=[C]CCCCCC=O + hydroxyl radical, [OH] | 109.0
O-H: [O]C(=O)CCCCCC=O + hydrogen atom, [H] | 109.1

### O=C(O)CCC=S

C-C: [CH2]C(=O)O + [CH2]C=S | 66.1
C-H: O=C(O)C[CH]C=S + hydrogen atom, [H] | 80.9
C-C: [CH2]CC(=O)O + [CH]=S | 84.6
C-H: O=C(O)CC[C]=S + hydrogen atom, [H] | 90.8
C-C: O=[C]O + [CH2]CC=S | 92.9
C-H: O=C(O)[CH]CC=S + hydrogen atom, [H] | 94.4
C-O: O=[C]CCC=S + hydroxyl radical, [OH] | 109.7
O-H: [O]C(=O)CCC=S + hydrogen atom, [H] | 110.6

### CC(C)c1c[nH]c(C=O)n1

C-C: methyl radical, [CH3] + C[CH]c1c[nH]c(C=O)n1 | 78.6
C-H: C[C](C)c1c[nH]c(C=O)n1 + hydrogen atom, [H] | 87.2
C-H: CC(C)c1c[nH]c([C]=O)n1 + hydrogen atom, [H] | 94.1
N-H: CC(C)C1=C[N]C(C=O)=N1 + hydrogen atom, [H] | 99.4
C-H: [CH2]C(C)c1c[nH]c(C=O)n1 + hydrogen atom, [H] | 102.5
C-C: CC(C)c1c[nH][c]n1 + formyl radical, [CH]=O | 105.7
C-C: isopropyl radical, C[CH]C + O=Cc1n[c]c[nH]1 | 107.9
C-H: CC(C)c1[c][nH]c(C=O)n1 + hydrogen atom, [H] | 120.2

### Cc1ccc(CC(=O)OC(C)CN(C)C)cc1

C-N: C[N]CC(C)OC(=O)Cc1ccc(C)cc1 + methyl radical, [CH3] | 78.1
C-C: [CH2]c1ccc(C)cc1 + CC(CN(C)C)O[C]=O | 80.3
C-N: [CH2]C(C)OC(=O)Cc1ccc(C)cc1 + C[N]C | 80.8
C-C: C[CH]OC(=O)Cc1ccc(C)cc1 + [CH2]N(C)C | 81.3
C-H: Cc1ccc([CH]C(=O)OC(C)CN(C)C)cc1 + hydrogen atom, [H] | 84.6
C-H: [CH2]c1ccc(CC(=O)OC(C)CN(C)C)cc1 + hydrogen atom, [H] | 89.4
C-O: Cc1ccc(CC([O])=O)cc1 + C[CH]CN(C)C | 90.7
C-C: Cc1ccc(CC(=O)O[CH]CN(C)C)cc1 + methyl radical, [CH3] | 91.2
C-H: Cc1ccc(CC(=O)OC(C)[CH]N(C)C)cc1 + hydrogen atom, [H] | 91.4
C-H: [CH2]N(C)CC(C)OC(=O)Cc1ccc(C)cc1 + hydrogen atom, [H] | 92.0
C-H: C[C](CN(C)C)OC(=O)Cc1ccc(C)cc1 + hydrogen atom, [H] | 97.4
C-O: Cc1ccc(C[C]=O)cc1 + CC([O])CN(C)C | 98.4
C-C: Cc1cc[c]cc1 + [CH2]C(=O)OC(C)CN(C)C | 99.6
C-C: methyl radical, [CH3] + CC(CN(C)C)OC(=O)Cc1cc[c]cc1 | 102.3
C-H: [CH2]C(CN(C)C)OC(=O)Cc1ccc(C)cc1 + hydrogen atom, [H] | 102.8
C-H: Cc1[c]cc(CC(=O)OC(C)CN(C)C)cc1 + hydrogen atom, [H] | 112.4
C-H: Cc1c[c]c(CC(=O)OC(C)CN(C)C)cc1 + hydrogen atom, [H] | 113.1